Relaxed molecules: computed positions (Å); atoms in the order of the SMILES, hydrogens last

**FC(F)(F)c1ccc(CSCc2cccs2)cc1**

Aromatic bonds: C5:C6, C5:C18, C6:C7, C7:C8, C8:C17, C12:C13, C12:S16, C13:C14, C14:C15, C15:S16, C17:C18

29
FC(F)(F)c1ccc(CSCc2cccs2)cc1
F -2.136 2.739 -3.394
C -1.294 3.223 -2.475
F -2.048 3.800 -1.526
F -0.588 4.201 -3.053
C -0.411 2.156 -1.904
C -0.860 0.844 -1.840
C -0.055 -0.131 -1.261
C 1.198 0.194 -0.746
C 2.052 -0.870 -0.116
S 2.520 -0.504 1.594
C 0.870 -0.334 2.322
C 0.005 -1.541 2.168
C -1.288 -1.579 1.725
C -1.837 -2.892 1.725
C -0.942 -3.825 2.161
S 0.566 -3.119 2.568
C 1.635 1.518 -0.815
C 0.839 2.496 -1.391
H -1.829 0.583 -2.242
H -0.405 -1.153 -1.204
H 1.545 -1.835 -0.148
H 3.002 -0.970 -0.642
H 1.060 -0.110 3.373
H 0.363 0.524 1.882
H -1.823 -0.694 1.412
H -2.843 -3.129 1.414
H -1.083 -4.888 2.260
H 2.599 1.781 -0.402
H 1.184 3.517 -1.447

**OCCSSCc1ccccc1**

Aromatic bonds: C7:C8, C7:C12, C8:C9, C9:C10, C10:C11, C11:C12

24
OCCSSCc1ccccc1
O -0.748 -1.342 -3.743
C -0.228 -1.389 -2.431
C 0.199 -0.027 -1.926
S -1.175 1.167 -1.871
S -2.490 0.360 -0.546
C -1.918 1.022 1.059
C -0.515 0.618 1.386
C -0.223 -0.700 1.744
C 1.088 -1.094 1.970
C 2.127 -0.174 1.838
C 1.843 1.141 1.491
C 0.526 1.535 1.269
H -1.465 -0.700 -3.742
H -0.949 -1.826 -1.734
H 0.643 -2.042 -2.470
H 0.664 -0.094 -0.945
H 0.902 0.430 -2.624
H -2.026 2.105 1.042
H -2.632 0.610 1.773
H -1.027 -1.419 1.828
H 1.304 -2.117 2.245
H 3.149 -0.482 2.008
H 2.644 1.861 1.392
H 0.306 2.556 0.986

**CC#C[C@H](N)C(=O)O**

Double bond: C6=O7
Triple bond: C2#C3

15
CC#C[C@H](N)C(=O)O
C -1.017 2.379 -1.655
C -0.434 1.218 -0.992
C 0.071 0.276 -0.433
C 0.639 -0.882 0.251
N -0.279 -2.018 0.393
C 1.201 -0.492 1.635
O 1.778 0.535 1.841
O 1.030 -1.440 2.560
H -0.556 2.536 -2.628
H -2.087 2.244 -1.802
H -0.864 3.273 -1.054
H 1.512 -1.234 -0.305
H -1.225 -1.677 0.516
H -0.277 -2.580 -0.446
H 0.509 -2.139 2.120